Calculated enthalpies of isomers (gas phase, 298.15 K):

**C4H8BrFO2 (±0.4 kcal/mol)**

| isomer | ΔH relative to the lowest isomer listed (kcal/mol) |
| --- | --- |
| FCCOCOCBr | 2.6 |
| COC(Br)(CF)OC | 0.0 |

**C12H18N4OS (±0.3 kcal/mol)**

| isomer | ΔH relative to the lowest isomer listed (kcal/mol) |
| --- | --- |
| c1cnc(CN[C@@H]2O[C@@H]3NCCCC[C@@H]3S2)nc1 | 1.5 |
| c1cnc(CN[C@@H]2O[C@H]3NCCCC[C@H]3S2)nc1 | 0.0 |
| c1cnc(CN[C@@H]2O[C@@H]3NCCCC[C@H]3S2)nc1 | 3.7 |
| c1cnc(CN[C@@H]2O[C@H]3NCCCC[C@@H]3S2)nc1 | 2.7 |

**C12H13N5O2S2 (±0.9 kcal/mol)**

| isomer | ΔH relative to the lowest isomer listed (kcal/mol) |
| --- | --- |
| CC(C)Sc1ccc([N+](=O)[O-])c(/N=C\c2n[nH]c(S)n2)c1 | 49.8 |
| COC(=O)N1CC[C@@H]2c3c(n[nH]c3Sc3cnns3)C[C@@H]21 | 0.0 |
| Cc1scc2c1[C@@](N)(S(=O)(=O)c1nnnc3c1CCC3)N2 | 61.9 |

**C8H9ClO2 (±0.2 kcal/mol)**

| isomer | ΔH relative to the lowest isomer listed (kcal/mol) |
| --- | --- |
| COC(=O)/C=C/C=C\C=C/Cl | 1.4 |
| COC(=O)/C=C/C=C/C=C/Cl | 0.3 |
| COC(=O)/C=C/C=C\C=C\Cl | 1.8 |
| COC(=O)/C=C/C=C/C=C\Cl | 0.0 |

**C2H6N2O (±0.15 kcal/mol)**

| isomer | ΔH relative to the lowest isomer listed (kcal/mol) |
| --- | --- |
| CO/C=N\N | 0.0 |
| CO/C=N/N | 0.4 |

**C12H14ClNO (±0.2 kcal/mol)**

| isomer | ΔH relative to the lowest isomer listed (kcal/mol) |
| --- | --- |
| C/C(=C(\Cl)C=O)c1ccc(N(C)C)cc1 | 0.0 |
| C/C(=C(/Cl)C=O)c1ccc(N(C)C)cc1 | 2.3 |

**C12H14ClNO (±0.7 kcal/mol)**

| isomer | ΔH relative to the lowest isomer listed (kcal/mol) |
| --- | --- |
| C/C(=C(\Cl)C=O)c1ccc(N(C)C)cc1 | 37.5 |
| O=C1C[C@@H](Cl)CCN1Cc1ccccc1 | 0.0 |
| O=C1C[C@@H](Cc2ccccc2)CCN1Cl | 25.7 |

**C7H10O2 (±0.4 kcal/mol)**

| isomer | ΔH relative to the lowest isomer listed (kcal/mol) |
| --- | --- |
| C=CC[C@@H]1O[C@H]1[C@H]1CO1 | 77.7 |
| O=C(O)[C@@H]1CC=CCC1 | 0.0 |
| C=CCCC(=O)/C=C\O | 26.3 |
| C=C(C)/C(C)=C/C(=O)O | 12.0 |
| O=C[C@@H](O)/C=C\C1CC1 | 50.3 |
| CC#C[C@@H](C=O)COC | 65.8 |